Reaction thermochemistry (calculated, gas phase, 298.15 K, from a machine-learned potential, ±3 kJ/mol)

reaction	type	heat of reaction (kJ/mol)
CC(=O)c1csc(C(F)F)c1 + chlorine, ClCl -> CC(=O)c1cc(C(F)F)sc1Cl + hydrogen chloride, Cl	chlorination of the aromatic ring	-98
CC(=O)c1csc(C(F)F)c1 + nitric acid, O[N+](=O)[O-] -> CC(=O)c1cc(C(F)F)sc1[N+](=O)[O-] + water, O	nitration of the aromatic ring with nitric acid	-76
CC(=O)c1csc(C(F)F)c1 + methanol, CO -> COC(C)(O)c1csc(C(F)F)c1	addition of methanol to the carbonyl group	-30
CC(=O)c1csc(C(F)F)c1 + nitric acid, O[N+](=O)[O-] -> CC(=O)c1csc(C(F)F)c1[N+](=O)[O-] + water, O	nitration of the aromatic ring with nitric acid	-84
CC(=O)c1csnn1 + methane, C -> acetaldehyde, CC=O + Cc1csnn1	exchange of groups with methane	36
CC(=O)c1csnn1 + water, O -> CC(O)(O)c1csnn1	hydration of the carbonyl group	-12
CC(=O)c1csnn1 + methylamine, CN -> CN=C(C)c1csnn1 + water, O	imine formation with methylamine	-7
CC(=O)c1csnn1 + hydrogen, [H][H] -> CC(O)c1csnn1	hydrogenation of the C=O bond	-55
CC(=O)c1n[nH]c(Br)n1 + methanol, CO -> COC(C)(O)c1n[nH]c(Br)n1	addition of methanol to the carbonyl group	-42
CC(=O)c1n[nH]c(Br)n1 + hydroxylamine, NO -> CC(=NO)c1n[nH]c(Br)n1 + water, O	oxime formation	-52
CC(=O)c1n[nH]c(Br)n1 + methane, C -> ethane, CC + O=Cc1n[nH]c(Br)n1	exchange of groups with methane	43
CC(=O)c1n[nH]c(Br)n1 + water, O -> CC(O)(O)c1n[nH]c(Br)n1	hydration of the carbonyl group	-26